Electron affinities of radicals, computed (gas phase, 298.15 K, from a machine-learned potential, ±0.02 eV)

radical: anion, electron affinity (eV)
[CH2]C(=O)OCNS(=O)(=O)CCl: [CH2-]C(=O)OCNS(=O)(=O)CCl, 2.724
CC(=O)OC[N]S(=O)(=O)CCl: CC(=O)OC[N-]S(=O)(=O)CCl, 3.831
CC(=O)OCNS(=O)(=O)[CH]Cl: CC(=O)OCNS(=O)(=O)[CH-]Cl, 2.476
[C]#Cc1cccc(C(=O)CN(C)C)c1: [C-]#Cc1cccc(C(=O)CN(C)C)c1, 3.397
C#Cc1cccc(C(=O)[CH]N(C)C)c1: C#Cc1cccc(C(=O)[CH-]N(C)C)c1, 1.526
[C]#Cc1ccc(C(C)=O)nc1: [C-]#Cc1ccc(C(C)=O)nc1, 3.722
C#Cc1ccc(C([CH2])=O)nc1: C#Cc1ccc(C([CH2-])=O)nc1, 2.197
COCN(C)C(=O)[CH]N(C)C: COCN(C)C(=O)[CH-]N(C)C, 1.122
CC#C[CH]C(=O)N=CCO: CC#C[CH-]C(=O)N=CCO, 2.331
COC(=O)C(CBr)=N[O]: COC(=O)C(CBr)=N[O-], 2.634
[CH2]C(=O)Nc1ccncc1C#N: [CH2-]C(=O)Nc1ccncc1C#N, 2.596
CC(=O)[N]c1ccncc1C#N: CC(=O)[N-]c1ccncc1C#N, 3.714